**Reaction thermochemistry (computed, isolated molecules, 298.15 K, from a machine-learned potential, ±0.8 kcal/mol)**

reaction: type, ΔH (kcal/mol), Gibbs energy of reaction (kcal/mol)
C#Cc1c(S)cccc1C(C)=O + O (water) -> C#Cc1c(S)cccc1C(C)(O)O: hydration of the carbonyl group, -4.4, 7.7
COc1ccc(C(Cl)CCc2ccccc2)cc1 + O (water) -> COc1ccc(C(O)CCc2ccccc2)cc1 + Cl (hydrogen chloride): exchange of chlorine for hydroxyl, 5.0, 5.2
COc1cccc(S(=O)(=O)NCS)c1 + ClCl (chlorine) -> COc1cccc(S(=O)(=O)NC(S)Cl)c1 + Cl (hydrogen chloride): chlorination of a saturated carbon, -28.0, -27.0
COCC1C=CCCC1C1CO1 + Br (hydrogen bromide) -> COCC1C(Br)CCCC1C1CO1: addition of hydrogen bromide to the C=C bond, -18.9, -7.3
NC(=O)C1CCC(c2ccccc2)CC1 + ClCl (chlorine) -> NC(=O)C1CCC(c2ccccc2)C(Cl)C1 + Cl (hydrogen chloride): chlorination of a saturated carbon, -31.4, -30.2
CC(=O)OCC=CCOO + [H][H] (hydrogen) -> CC(=O)OCC=CCO + O (water): reduction of the hydroperoxide with hydrogen, -75.9, -77.8